**Computed vibrations (gas phase, harmonic)**

CC(C)(C)NCN(N)[C@H]1CCCC[C@H]([C@@H](N)NN)C1, C13H32N6:

Vibrational wavenumbers, cm⁻¹: 24, 39, 44, 73, 84, 89, 112, 129, 151, 172, 199, 212, 229, 233, 238, 258, 267, 275, 286, 299, 304, 328, 333, 347, 349, 369, 383, 407, 431, 455, 466, 477, 491, 514, 559, 578, 628, 689, 759, 794, 801, 812, 823, 851, 866, 868, 888, 917, 927, 943, 945, 957, 960, 970, 998, 1017, 1036, 1044, 1051, 1053, 1059, 1083, 1089, 1111, 1125, 1133, 1144, 1152, 1176, 1184, 1194, 1214, 1224, 1236, 1253, 1262, 1276, 1279, 1291, 1312, 1317, 1327, 1330, 1335, 1340, 1361, 1370, 1379, 1381, 1391, 1397, 1398, 1399, 1404, 1411, 1418, 1421, 1428, 1479, 1485, 1486, 1490, 1492, 1493, 1493, 1503, 1508, 1508, 1516, 1518, 1521, 1526, 1649, 1662, 1676, 2957, 3000, 3008, 3014, 3018, 3023, 3026, 3029, 3030, 3033, 3037, 3038, 3050, 3060, 3064, 3070, 3078, 3095, 3102, 3106, 3108, 3114, 3120, 3125, 3354, 3442, 3458, 3484, 3503, 3531, 3582, 3597
Zero-point energy: 1242.2 kJ/mol
Entropy at 298.15 K (vibrations below 60 cm^-1 counted as 60): 630.3 J/(mol K)
Rotational constants (GHz): 0.638, 0.163, 0.140

FC(F)c1ccncc1, C6H5F2N:

Vibrational wavenumbers, cm⁻¹: 30, 154, 195, 333, 381, 462, 464, 552, 670, 675, 749, 806, 891, 908, 987, 1008, 1008, 1092, 1097, 1118, 1136, 1240, 1256, 1262, 1353, 1397, 1409, 1444, 1534, 1616, 1653, 3087, 3180, 3182, 3216, 3216
Zero-point energy: 267.7 kJ/mol
Entropy at 298.15 K (vibrations below 60 cm^-1 counted as 60): 355.6 J/(mol K)
Rotational constants (GHz): 3.753, 1.169, 0.911

FC(F)(F)/C=C/c1cccc([SiH3])c1, C9H9F3Si:

Vibrational wavenumbers, cm⁻¹: 14, 14, 69, 76, 86, 148, 171, 219, 250, 308, 389, 391, 418, 456, 506, 568, 585, 590, 663, 675, 683, 717, 728, 803, 856, 884, 904, 923, 939, 945, 957, 972, 998, 1004, 1015, 1107, 1147, 1173, 1173, 1199, 1237, 1301, 1311, 1339, 1344, 1356, 1440, 1521, 1622, 1637, 1721, 2250, 2255, 2260, 3156, 3170, 3178, 3187, 3202, 3207
Zero-point energy: 403.2 kJ/mol
Entropy at 298.15 K (vibrations below 60 cm^-1 counted as 60): 479.7 J/(mol K)
Rotational constants (GHz): 1.710, 0.254, 0.231